Deprotonation enthalpies of CC(C)C1CCCC1S, calculated (isolated molecules, 298.15 K, from a machine-learned potential, ±0.5 kcal/mol)

ion formed: atom, deprotonation enthalpy (kcal/mol)
CC(C)C1CCCC1[S-]: S, 350.3